Calculated geometry and vibrations (gas phase, Å, at the energy minimum)

COC[P@](C)c1c([C@H](O)c2nccnc2Br)ccc(Br)c1C(C)C, C17H21Br2N2O2P

45
COC[P@](C)c1c([C@H](O)c2nccnc2Br)ccc(Br)c1C(C)C
C -2.9721 0.6446 -0.4652
N -2.1168 -3.7708 -1.4790
H 1.1540 2.3734 0.2969
H 1.5568 0.6128 1.5884
C -2.2772 -5.1580 0.4367
C -0.1795 0.4042 -0.6000
N -1.2698 -4.5283 1.0551
C 0.0034 2.9917 1.9410
H -2.7427 -5.9753 0.9686
C -2.1483 1.6704 -0.0156
P 1.6373 0.0914 -0.8213
C 3.7808 -0.3746 2.4794
O 3.1841 -0.6034 1.2207
C -0.7108 -3.5344 0.4022
C -1.0179 -0.6421 -1.0313
C -2.6936 -4.7868 -0.8279
C 0.1379 2.7208 0.4395
C 2.2121 1.4977 -1.8576
C -1.1269 -3.1238 -0.8766
C 2.3547 0.4808 0.8497
C -2.4038 -0.5046 -0.9655
H 2.9444 1.4071 0.8148
C 0.0166 4.0054 -0.3853
H 4.3969 -1.2398 2.7059
C -0.7534 1.5965 -0.0619
H 0.8114 3.6517 2.2590
H 0.5619 -2.0150 -1.5464
H 2.0344 2.4944 -1.4619
H -3.4953 -5.3055 -1.3339
H 1.7284 1.4114 -2.8300
Br -3.1092 3.1738 0.6541
H -3.0401 -1.3057 -1.3184
H -0.9383 3.4708 2.1915
H 4.4072 0.5224 2.4606
H 3.2834 1.3606 -2.0079
Br 0.7461 -2.6660 1.2221
H 0.1239 3.7970 -1.4495
O -0.8603 -2.0312 -2.9974
H -0.9380 4.5008 -0.2337
H -4.0446 0.7583 -0.4111
H -1.6183 -2.6275 -3.0607
H 3.0216 -0.2545 3.2589
H 0.8059 4.6992 -0.0923
H 0.0745 2.0681 2.5154
C -0.5208 -1.9580 -1.6304

Frequencies (harmonic, cm-1): 22, 26, 36, 42, 61, 73, 84, 92, 114, 119, 126, 140, 149, 153, 165, 178, 195, 203, 221, 228, 229, 234, 244, 254, 262, 282, 313, 328, 344, 350, 368, 396, 406, 416, 425, 478, 491, 533, 537, 552, 608, 638, 660, 699, 724, 752, 763, 766, 781, 808, 838, 841, 858, 877, 889, 905, 929, 939, 952, 974, 980, 982, 984, 1071, 1075, 1082, 1084, 1113, 1144, 1149, 1172, 1180, 1183, 1187, 1213, 1222, 1228, 1238, 1268, 1271, 1279, 1290, 1317, 1321, 1338, 1373, 1378, 1390, 1402, 1414, 1423, 1456, 1468, 1471, 1473, 1476, 1477, 1488, 1493, 1498, 1505, 1507, 1516, 1524, 1570, 1597, 1601, 1611, 2966, 2993, 3032, 3037, 3039, 3040, 3050, 3101, 3105, 3107, 3121, 3139, 3140, 3143, 3147, 3168, 3180, 3192, 3208, 3210, 3715
Zero-point energy: 929.4 kJ/mol
Entropy at 298.15 K (vibrations below 60 cm^-1 counted as 60): 727.7 J/(mol K)
Rotational constants (GHz): 0.202, 0.120, 0.093

COC[P@](C)c1c([C@@H](O)c2nccnc2Br)ccc(Br)c1C(C)C, C17H21Br2N2O2P

45
COC[P@](C)c1c([C@@H](O)c2nccnc2Br)ccc(Br)c1C(C)C
C 0.7302 -0.8040 0.3232
H -2.5664 -0.5036 -1.7839
H -2.5328 0.8886 -2.8613
C -0.2507 0.2005 0.1894
H -1.9464 2.0800 0.1660
C -0.9150 0.7017 1.3461
C 1.5487 -1.3238 -0.8558
H -3.4843 1.1700 2.6166
H -1.3261 3.1211 -1.5259
C 1.7980 -2.8073 -0.7328
H 0.1245 2.9220 -0.5185
O 2.7701 -0.6210 -0.9466
P -0.5354 0.7779 -1.5509
H 1.0010 -1.1487 -1.7794
Br -0.9405 -3.2569 -1.4201
C 2.2709 -5.4351 -0.4841
C 3.2660 -4.4982 -0.2767
C 0.3966 -0.8527 2.7064
N 3.0262 -3.1887 -0.4041
O 0.3963 3.1161 -2.5593
C 1.7746 2.8312 -2.4181
C -3.3620 1.3752 1.5568
H 1.9562 1.7568 -2.3282
H 0.6303 -1.2488 3.6835
H -2.2103 3.9084 1.6428
C 0.8082 -3.7818 -0.9404
H -2.9995 1.0989 -1.1645
H 2.2707 3.2087 -3.3070
H 4.2704 -4.7916 -0.0062
C -2.3388 0.5607 -1.8398
H 2.4591 -6.4942 -0.3836
Br -1.3816 0.6240 4.2317
H 1.8187 -2.0625 1.6853
H -3.6320 0.4753 1.0045
N 1.0278 -5.0705 -0.8241
C -0.3505 2.6375 -1.4643
H 3.4521 -1.2086 -0.5942
C 1.0496 -1.3087 1.5810
C -1.5433 3.1030 1.9521
C -1.9365 1.8183 1.2173
H 2.1803 3.3312 -1.5328
H -0.5230 3.3975 1.7067
C -0.5733 0.1325 2.5781
H -1.6159 3.0036 3.0308
H -4.0622 2.1661 1.2842

Frequencies (harmonic, cm-1): 15, 22, 27, 35, 42, 57, 80, 103, 112, 120, 127, 140, 148, 153, 163, 185, 195, 196, 202, 213, 227, 236, 242, 257, 278, 296, 311, 332, 347, 350, 380, 390, 404, 419, 464, 478, 494, 522, 534, 553, 608, 638, 658, 682, 720, 731, 752, 763, 783, 808, 826, 841, 857, 877, 892, 905, 931, 941, 953, 960, 976, 980, 986, 1067, 1076, 1081, 1083, 1113, 1128, 1147, 1176, 1179, 1180, 1189, 1217, 1223, 1231, 1238, 1266, 1280, 1292, 1305, 1317, 1319, 1328, 1372, 1376, 1391, 1402, 1414, 1423, 1453, 1461, 1470, 1473, 1474, 1479, 1482, 1493, 1499, 1505, 1507, 1516, 1523, 1572, 1598, 1602, 1610, 2997, 3000, 3038, 3038, 3041, 3062, 3086, 3091, 3106, 3108, 3121, 3137, 3140, 3145, 3147, 3167, 3180, 3193, 3209, 3210, 3717
Zero-point energy: 929.4 kJ/mol
Entropy at 298.15 K (vibrations below 60 cm^-1 counted as 60): 729.4 J/(mol K)
Rotational constants (GHz): 0.191, 0.113, 0.092

COC[P@](C)c1cc(OCC(=O)OC)cc(C(C)=O)c1C(F)F, C15H19F2O5P

42
COC[P@](C)c1cc(OCC(=O)OC)cc(C(C)=O)c1C(F)F
C 2.6612 2.3064 -1.4386
O 2.2816 -2.7068 2.8664
H 1.2982 -2.8893 5.1923
C -0.1900 3.1729 0.7364
H 0.9456 0.6105 -4.0611
O -0.5485 0.5135 -2.6236
C 0.5027 -1.3011 2.1994
F -0.3832 -3.9353 2.0971
O 0.1580 2.2657 1.7539
H -0.3371 -2.7132 4.4980
H 3.5565 1.8126 -1.0810
H 0.0641 2.1152 -3.6882
H -1.0949 1.1079 -0.3619
H 2.1538 1.6939 -2.1787
C -0.2760 -3.3041 0.8897
O 0.3347 3.5573 -1.5665
H -1.1295 -3.5986 0.2867
H -2.8540 0.5831 -1.4269
C -0.0017 0.9405 1.4813
H 0.3008 -1.3785 -2.6776
H -0.0498 4.1645 1.1615
C 1.2454 -2.1731 3.1851
C -0.7732 -0.9390 0.1708
H -1.2322 3.0775 0.4307
C -3.1269 -0.4674 -1.3617
H -3.7421 -0.6346 -0.4792
H -3.7159 -0.7310 -2.2403
H 2.8961 3.2769 -1.8669
H -0.7096 0.8368 -4.6641
H -1.1958 -1.1888 -3.6024
H 1.0928 0.4787 3.2545
C 0.5690 0.0650 2.4031
F 0.8424 -3.7914 0.2905
C -0.6705 0.4444 0.3745
C -0.1806 -1.8179 1.0852
H 0.5475 -1.2814 4.9991
P -1.6785 -1.5899 -1.2960
C 0.6586 -2.2758 4.5654
C -0.6806 -0.8898 -2.6795
O 1.8238 2.4604 -0.2851
C 0.6707 3.0806 -0.5127
C -0.0332 1.0427 -3.8297

Frequencies (harmonic, cm-1): 18, 28, 37, 42, 55, 70, 74, 88, 98, 101, 117, 125, 130, 145, 148, 171, 173, 176, 190, 199, 224, 242, 258, 266, 280, 294, 318, 325, 350, 384, 398, 424, 450, 505, 527, 553, 568, 591, 607, 614, 647, 668, 705, 708, 751, 765, 813, 838, 848, 868, 880, 899, 910, 933, 940, 985, 988, 1043, 1044, 1069, 1082, 1089, 1118, 1128, 1145, 1184, 1185, 1219, 1219, 1230, 1239, 1246, 1261, 1281, 1310, 1321, 1323, 1339, 1346, 1386, 1392, 1394, 1423, 1451, 1464, 1468, 1470, 1478, 1479, 1482, 1487, 1495, 1497, 1498, 1501, 1511, 1518, 1616, 1639, 1772, 1796, 2974, 2994, 3023, 3042, 3045, 3053, 3066, 3071, 3118, 3126, 3127, 3137, 3144, 3147, 3157, 3163, 3187, 3191, 3228
Zero-point energy: 856.2 kJ/mol
Entropy at 298.15 K (vibrations below 60 cm^-1 counted as 60): 716.5 J/(mol K)
Rotational constants (GHz): 0.319, 0.185, 0.143

COC[P@](C)c1cc2cc(NO)ccc2c(C(C)(C)C)n1, C16H23N2O2P

44
COC[P@](C)c1cc2cc(NO)ccc2c(C(C)(C)C)n1
C 0.0832 -3.6892 -0.7565
H -0.2205 4.3574 2.0354
H 2.1243 0.3613 -3.6149
H -1.6307 2.8734 4.0971
C -0.2507 -1.2842 -0.5801
H 0.4910 -2.3527 -2.3230
H 2.4139 3.4820 0.7969
C 1.7648 0.0315 -2.6392
C 0.2277 1.9526 -2.6762
N -0.6237 1.0762 -0.3433
H 3.0382 2.8261 2.3287
O -1.1631 -5.3357 2.2224
H -2.3611 1.3082 3.7685
C -0.7663 -2.7850 1.3074
H 0.8432 2.4739 -1.9451
O 1.0306 2.7094 2.1304
C -1.5300 1.9621 3.5080
C -1.0619 0.8784 0.9322
H 2.2150 4.4030 2.3050
P -1.6320 2.4167 1.7336
H 0.3971 -4.5506 -1.3323
H -1.6134 0.1639 -3.4666
H -0.7894 2.3243 -2.5770
H -1.1325 -2.9136 2.3145
C 0.2925 0.4371 -2.4770
H 2.3708 0.5188 -1.8745
H -0.5846 1.4810 3.7510
H 1.9358 -1.0386 -2.5634
C -1.1162 -0.3628 1.5026
H 0.0793 3.5390 0.4877
H -0.6116 -1.2788 -3.5346
N -0.3306 -5.1807 1.0846
H -0.5459 -5.6064 2.9062
C 2.2340 3.3973 1.8731
H -0.6737 -5.8429 0.4007
C -0.3742 -3.8699 0.5703
C -0.2172 0.0654 -1.0793
H -0.2196 0.1078 -4.5475
C 0.1402 -2.4395 -1.3097
H 0.5956 2.1882 -3.6761
C -0.5879 -0.1930 -3.5656
H -1.4556 -0.5037 2.5197
C -0.0734 3.3783 1.5607
C -0.7116 -1.4862 0.7456

Frequencies (harmonic, cm-1): 19, 31, 44, 69, 88, 100, 102, 114, 132, 147, 164, 184, 198, 207, 217, 219, 235, 254, 267, 271, 287, 308, 318, 333, 351, 354, 366, 391, 401, 427, 458, 472, 490, 547, 571, 599, 636, 653, 689, 697, 708, 737, 762, 797, 820, 826, 838, 853, 866, 902, 906, 913, 938, 948, 951, 964, 988, 990, 1001, 1016, 1053, 1053, 1055, 1126, 1151, 1170, 1183, 1188, 1217, 1231, 1242, 1243, 1262, 1263, 1295, 1316, 1340, 1348, 1386, 1391, 1395, 1403, 1403, 1428, 1435, 1447, 1463, 1473, 1476, 1480, 1486, 1489, 1495, 1496, 1498, 1506, 1508, 1515, 1527, 1540, 1607, 1628, 1678, 2978, 2992, 3034, 3034, 3035, 3038, 3040, 3049, 3102, 3105, 3114, 3123, 3134, 3135, 3137, 3140, 3142, 3174, 3189, 3215, 3253, 3523, 3823
Zero-point energy: 966.2 kJ/mol
Entropy at 298.15 K (vibrations below 60 cm^-1 counted as 60): 650.5 J/(mol K)
Rotational constants (GHz): 0.348, 0.197, 0.145

COC[P@](C)c1ccc2c(C)c(O)cc(B(O)OC(C)(C)C)c2c1, C18H26BO4P

50
COC[P@](C)c1ccc2c(C)c(O)cc(B(O)OC(C)(C)C)c2c1
C 0.4315 -4.0714 3.0610
H -3.5317 2.9976 2.6216
O 2.2040 0.1335 2.7565
C -2.1711 2.0742 0.7849
H -0.3118 1.2170 -3.3428
H 2.8380 -0.4825 3.1329
C 0.7584 0.0291 -0.3679
H -1.6441 -1.3906 3.6981
C -1.0613 1.0429 2.6953
H 0.5282 -0.3925 -4.6629
O 2.0421 1.6534 -4.2376
C 0.7328 0.2148 -1.7332
H 1.5336 -0.5969 0.0613
C 1.0890 -1.1903 -4.1820
H -3.7792 2.3833 -0.6040
H -0.6943 -2.3410 4.8563
H -1.9792 -3.1101 3.9146
H 3.7135 0.4463 -4.0778
H -2.8351 3.8309 -0.2728
H -0.3379 -4.8425 3.0612
C -0.1849 -2.7076 2.7974
C -3.2492 2.9277 0.1772
C 2.8905 0.8340 -3.4619
H -0.0791 -2.8267 0.6452
H 0.9317 -4.0744 4.0281
C -1.1881 -2.3608 3.8855
H -4.0052 3.2431 0.8954
H -1.3491 -1.7454 1.2357
C -1.2012 1.4535 -0.0590
H 1.1643 -4.3074 2.2907
H 2.0231 3.3663 -5.3124
C -0.2835 1.0388 -2.2779
H -1.9706 2.2651 -1.9158
C -0.1323 0.4145 1.9070
H 3.3368 1.4085 -2.6407
H -1.0554 0.9369 3.7727
P 2.0282 -0.6143 -2.7138
H 1.7951 -1.6049 -4.9016
H 0.4091 -1.9839 -3.8761
C -0.8309 -2.6832 1.4210
C -2.0678 1.8669 2.1418
B 1.0040 -0.4802 2.5369
H 3.1371 3.3845 -3.9264
H 3.5578 2.4700 -5.3922
O 0.9285 -1.7932 2.8750
C -1.2160 1.6350 -1.4670
O -2.9102 2.4177 3.0651
H -1.5558 -3.4945 1.3515
C -0.1859 0.6331 0.4966
C 2.7334 2.7756 -4.7406

Frequencies (harmonic, cm-1): 14, 23, 30, 36, 42, 57, 69, 75, 92, 97, 114, 139, 151, 160, 175, 184, 212, 216, 220, 234, 243, 257, 276, 286, 298, 302, 315, 341, 348, 361, 366, 376, 387, 401, 440, 460, 465, 482, 501, 520, 528, 544, 561, 613, 646, 657, 683, 699, 707, 721, 753, 760, 793, 824, 839, 844, 891, 904, 908, 916, 920, 934, 934, 936, 963, 981, 989, 998, 1046, 1056, 1056, 1066, 1091, 1106, 1136, 1149, 1168, 1184, 1209, 1216, 1234, 1238, 1260, 1275, 1285, 1288, 1302, 1319, 1342, 1346, 1366, 1381, 1404, 1406, 1410, 1417, 1428, 1431, 1458, 1465, 1469, 1473, 1478, 1479, 1484, 1489, 1490, 1493, 1498, 1506, 1508, 1514, 1516, 1525, 1536, 1636, 1645, 1649, 2968, 2995, 3015, 3034, 3040, 3040, 3041, 3045, 3053, 3099, 3106, 3116, 3118, 3124, 3126, 3128, 3134, 3136, 3140, 3143, 3150, 3177, 3190, 3211, 3836, 3852
Zero-point energy: 1089.5 kJ/mol
Entropy at 298.15 K (vibrations below 60 cm^-1 counted as 60): 734.5 J/(mol K)
Rotational constants (GHz): 0.280, 0.144, 0.110

COC[P@](C)c1ccc2c(c1)CC[C@@H](S)CC2, C14H21OPS

38
COC[P@](C)c1ccc2c(c1)CC[C@@H](S)CC2
C -2.3132 -1.6309 1.9248
O 3.4067 2.1274 -0.8177
H 4.9602 1.2051 0.1218
H -4.4786 -0.9380 -0.7220
H -1.8262 -2.5062 1.4843
H -4.7143 -0.6364 3.1586
H -0.6236 -0.6057 2.7563
C -3.4767 -1.0505 -0.3041
C -1.1739 -0.0021 -0.5508
C 2.3048 2.8751 -0.3400
C -0.4045 0.0908 -1.7080
C -3.6247 -1.3928 1.1785
H -4.2192 -2.3039 1.2441
S -4.6347 -0.0733 1.9479
C 0.9734 -0.1040 -1.6866
C 0.8363 -0.5258 0.6663
H 5.0893 -0.6727 -2.0256
H 3.6220 -1.5036 -2.5402
C 1.6167 -0.4057 -0.4888
C -0.5401 -0.3192 0.6600
C 4.0013 -0.6167 -2.0349
H -0.8922 0.3332 -2.6443
H -3.0151 -1.9051 -0.8049
H 1.3214 -0.7809 1.6031
H -2.9571 1.0138 0.0621
H 2.0211 3.5596 -1.1347
H 1.4543 2.2345 -0.0991
H 3.6998 0.2779 -2.5770
C -2.6618 0.2098 -0.6177
H 2.5835 3.4511 0.5471
H 3.5151 1.3831 1.1179
H 1.5366 -0.0021 -2.6031
C -1.3262 -0.4607 1.9355
C 3.8680 1.1612 0.1066
H -1.8740 0.4606 2.1492
H -2.9155 0.5450 -1.6234
P 3.4209 -0.5978 -0.2967
H -2.5598 -1.8941 2.9555

Frequencies (harmonic, cm-1): 23, 36, 66, 80, 109, 110, 128, 143, 162, 180, 193, 207, 228, 247, 278, 304, 320, 330, 352, 368, 388, 410, 436, 469, 490, 540, 567, 619, 638, 686, 714, 721, 732, 764, 817, 824, 841, 846, 869, 904, 912, 915, 919, 962, 966, 969, 972, 994, 1038, 1064, 1113, 1131, 1139, 1152, 1179, 1183, 1201, 1208, 1216, 1234, 1249, 1265, 1295, 1307, 1308, 1314, 1325, 1328, 1361, 1367, 1383, 1390, 1397, 1428, 1458, 1468, 1479, 1482, 1486, 1489, 1490, 1499, 1499, 1515, 1531, 1606, 1644, 2703, 3004, 3013, 3019, 3030, 3033, 3036, 3038, 3066, 3068, 3069, 3075, 3080, 3086, 3087, 3126, 3135, 3137, 3144, 3165, 3202
Zero-point energy: 845.1 kJ/mol
Entropy at 298.15 K (vibrations below 60 cm^-1 counted as 60): 572.7 J/(mol K)
Rotational constants (GHz): 0.912, 0.172, 0.171